Electron affinities of radicals (calculated, gas phase, 298.15 K, from a machine-learned potential, ±0.6 kcal/mol)

| radical | anion | electron affinity (kcal/mol) |
| --- | --- | --- |
| O=C(O)[CH]Cc1cccc(O)c1 | O=C(O)[CH-]Cc1cccc(O)c1 | 47.0 |
| O=C(O)[CH]Cc1cccc(CO)c1 | O=C(O)[CH-]Cc1cccc(CO)c1 | 47.0 |
| [O]Cc1cccc(CCC(=O)O)c1 | O=C(O)CCc1cccc(C[O-])c1 | 51.7 |
| O=C[CH]c1cccc(CCl)c1 | O=C[CH-]c1cccc(CCl)c1 | 53.9 |
| [O]CCc1cccc(C=O)c1 | O=Cc1cccc(CC[O-])c1 | 54.5 |
| O=C(O)[CH]c1cccc(C[N+](=O)[O-])c1 | O=C(O)[CH-]c1cccc(C[N+](=O)[O-])c1 | 56.0 |
| O=C[CH]c1cccc(C(=O)OO)c1 | O=C[CH-]c1cccc(C(=O)OO)c1 | 58.5 |
| [O]c1cccc(CCC(=O)O)c1 | O=C(O)CCc1cccc([O-])c1 | 59.8 |
| [O]OC(=O)c1cccc(CC=O)c1 | O=CCc1cccc(C(=O)O[O-])c1 | 60.2 |
| [O]OC(=O)c1cccc(C[N+](=O)[O-])c1 | O=C(O[O-])c1cccc(C[N+](=O)[O-])c1 | 60.9 |
| [O]C(=O)c1cccc(CCc2ccccc2)c1 | O=C([O-])c1cccc(CCc2ccccc2)c1 | 83.6 |
| [O]C(=O)CCc1cccc(CO)c1 | O=C([O-])CCc1cccc(CO)c1 | 83.7 |
| [O]C(=O)CCc1cccc(O)c1 | O=C([O-])CCc1cccc(O)c1 | 84.2 |
| [O]C(=O)Cc1cccc(C[N+](=O)[O-])c1 | O=C([O-])Cc1cccc(C[N+](=O)[O-])c1 | 88.1 |